# Geometry and vibrations, computed (gas phase, Å, at the energy minimum)

## CSc1ccc(CO)cn1, C7H9NOS

19
CSc1ccc(CO)cn1
C -2.4404 -2.8351 0.3741
S -2.1907 -1.8880 -1.1308
C -0.9853 -0.7269 -0.5990
C -0.5684 0.2424 -1.5271
C 0.3708 1.1678 -1.1315
C 0.8788 1.1171 0.1730
C 1.9036 2.1046 0.6485
O 3.0586 2.1357 -0.1788
C 0.4040 0.1142 0.9993
N -0.5127 -0.7983 0.6381
H -3.2090 -3.5663 0.1347
H -1.5242 -3.3368 0.6678
H -2.7755 -2.1881 1.1783
H -0.9884 0.2534 -2.5231
H 0.7225 1.9266 -1.8178
H 1.5036 3.1167 0.6138
H 2.1678 1.8864 1.6867
H 3.4131 1.2450 -0.2218
H 0.7717 0.0296 2.0157

Vibrational wavenumbers, cm⁻¹: 42, 75, 92, 160, 174, 201, 279, 329, 358, 374, 415, 463, 544, 642, 682, 748, 761, 828, 849, 945, 981, 983, 992, 997, 1035, 1067, 1131, 1169, 1204, 1252, 1284, 1307, 1358, 1359, 1407, 1428, 1464, 1481, 1508, 1516, 1596, 1646, 3027, 3062, 3098, 3158, 3160, 3166, 3185, 3201, 3834
Zero-point energy: 394.9 kJ/mol
Entropy at 298.15 K (vibrations below 60 cm^-1 counted as 60): 419.1 J/(mol K)
Rotational constants (GHz): 3.665, 0.554, 0.497

## COC(=O)[C@H](C)CCCO, C7H14O3

24
COC(=O)[C@H](C)CCCO
C 0.1513 0.6061 -3.1121
O -0.0160 1.0992 -1.7759
C 0.4742 0.3016 -0.8204
O 1.0232 -0.7494 -1.0632
C 0.3162 0.9057 0.5538
C 1.5428 1.7923 0.7968
C 0.1883 -0.1614 1.6375
C -1.1720 -0.8505 1.7095
C -1.5558 -1.6553 0.4762
O -0.6501 -2.7022 0.1964
H -0.2771 1.3646 -3.7564
H -0.3711 -0.3398 -3.2296
H 1.2054 0.4609 -3.3321
H -0.5750 1.5358 0.5342
H 2.4462 1.1833 0.8244
H 1.4455 2.3033 1.7530
H 1.6519 2.5419 0.0148
H 0.3830 0.3195 2.5980
H 0.9772 -0.9026 1.4960
H -1.1742 -1.5262 2.5661
H -1.9506 -0.1022 1.8875
H -1.6697 -0.9964 -0.3937
H -2.5255 -2.1232 0.6418
H 0.1319 -2.3050 -0.2025

Vibrational wavenumbers, cm⁻¹: 40, 62, 130, 157, 168, 185, 201, 232, 251, 285, 299, 359, 427, 462, 517, 540, 656, 772, 791, 838, 870, 931, 943, 1020, 1038, 1055, 1079, 1118, 1130, 1158, 1185, 1200, 1216, 1232, 1258, 1310, 1325, 1380, 1393, 1407, 1412, 1420, 1442, 1480, 1482, 1493, 1497, 1506, 1508, 1514, 1520, 1771, 2988, 3022, 3041, 3043, 3060, 3066, 3079, 3088, 3091, 3123, 3129, 3150, 3183, 3768
Zero-point energy: 553.3 kJ/mol
Entropy at 298.15 K (vibrations below 60 cm^-1 counted as 60): 438.3 J/(mol K)
Rotational constants (GHz): 1.602, 1.057, 0.760